Enthalpies of isomers (calculated, gas phase, 298.15 K):

**C6H15NSi (±0.18 kcal/mol)**

{"isomer": "N[C@H]1CC[C@H]([SiH3])CC1", "relative_enthalpy_kcal_per_mol": 0.0}
{"isomer": "N[C@H]1CC[C@@H]([SiH3])CC1", "relative_enthalpy_kcal_per_mol": 0.9}

**C13H18FNS (±0.3 kcal/mol)**

{"isomer": "C[C@@H](c1[nH]c(F)c2c1CCC2)[C@H]1CCSC1", "relative_enthalpy_kcal_per_mol": 0.0}
{"isomer": "C[C@@H](c1[nH]c(F)c2c1CCC2)[C@@H]1CCSC1", "relative_enthalpy_kcal_per_mol": 0.9}

**C10H16OSi (±0.5 kcal/mol)**

{"isomer": "CC(C)C[SiH2]Oc1ccccc1", "relative_enthalpy_kcal_per_mol": 0.0}
{"isomer": "CCCO[SiH2]Cc1ccccc1", "relative_enthalpy_kcal_per_mol": 1.8}
{"isomer": "CC[SiH2]OCCc1ccccc1", "relative_enthalpy_kcal_per_mol": 3.3}
{"isomer": "C[Si](C)(C)c1ccc(CO)cc1", "relative_enthalpy_kcal_per_mol": 4.9}
{"isomer": "C[Si](C)(C)[C@@H](O)c1ccccc1", "relative_enthalpy_kcal_per_mol": 5.5}
{"isomer": "C[Si](C)(C)[C@@H]1C[C@@H]1c1ccco1", "relative_enthalpy_kcal_per_mol": 34.1}
{"isomer": "COCC[SiH2]c1ccc(C)cc1", "relative_enthalpy_kcal_per_mol": 35.0}
{"isomer": "C=C/C=C(\\C(=O)C=C)[Si](C)(C)C", "relative_enthalpy_kcal_per_mol": 39.7}
{"isomer": "CC#C/C=C\\[C@@H](C=O)[Si](C)(C)C", "relative_enthalpy_kcal_per_mol": 50.8}
{"isomer": "C#CC/C=C/C(=O)C[Si](C)(C)C", "relative_enthalpy_kcal_per_mol": 51.6}
{"isomer": "C#CC(=C)CO/C=C/[Si](C)(C)C", "relative_enthalpy_kcal_per_mol": 74.6}
{"isomer": "C#C[C@@H](C=C)O/C=C/[Si](C)(C)C", "relative_enthalpy_kcal_per_mol": 79.7}

**C11H14ClN (±0.2 kcal/mol)**

{"isomer": "Nc1ccc([C@@H]2CC[C@H]2CCl)cc1", "relative_enthalpy_kcal_per_mol": 0.0}
{"isomer": "Nc1ccc([C@@H]2CC[C@@H]2CCl)cc1", "relative_enthalpy_kcal_per_mol": 1.3}

**C6H9N3O (±0.5 kcal/mol)**

{"isomer": "CCc1cnc(C(N)=O)[nH]1", "relative_enthalpy_kcal_per_mol": 0.0}
{"isomer": "CCOc1nccnc1N", "relative_enthalpy_kcal_per_mol": 22.8}
{"isomer": "CC(=O)Nc1cnn(C)c1", "relative_enthalpy_kcal_per_mol": 28.0}
{"isomer": "NCc1cc(CO)ncn1", "relative_enthalpy_kcal_per_mol": 28.4}
{"isomer": "CN(CO)c1cnccn1", "relative_enthalpy_kcal_per_mol": 35.8}
{"isomer": "CN(C)c1cnn(C=O)c1", "relative_enthalpy_kcal_per_mol": 47.8}
{"isomer": "CCc1cnnc(OC)n1", "relative_enthalpy_kcal_per_mol": 51.5}
{"isomer": "C=CCCn1ncc(O)n1", "relative_enthalpy_kcal_per_mol": 58.9}
{"isomer": "c1noc2c1CCNCN2", "relative_enthalpy_kcal_per_mol": 61.2}
{"isomer": "CCOc1nnncc1C", "relative_enthalpy_kcal_per_mol": 64.8}
{"isomer": "c1noc2c1NCNCC2", "relative_enthalpy_kcal_per_mol": 65.6}
{"isomer": "CN(C)[C@@H]1Cc2nonc21", "relative_enthalpy_kcal_per_mol": 129.7}

**C11H11Br (±0.2 kcal/mol)**

{"isomer": "C=CC/C=C/c1cccc(Br)c1", "relative_enthalpy_kcal_per_mol": 0.0}
{"isomer": "C=CC/C=C\\c1cccc(Br)c1", "relative_enthalpy_kcal_per_mol": 1.1}